Tautomers (calculated, isolated molecules, 298.15 K, ±0.5 kcal/mol)

tautomer A: tautomer B | ΔH (A to B) (kcal/mol) | ΔG (A to B) (kcal/mol) | B at equilibrium (%)
- CC(C)=C1C=CC(C(=O)O)N=C1: CC(C)c1ccc(C(=O)O)nc1 | -28.5 | -27.4 | >99
- CC(C)=c1ccc(=C(O)O)nc1: CC(C)c1ccc(C(=O)O)nc1 | -35.9 | -34.6 | >99
- CC(C)=C1C=CC(C(C)(C)C)=CN1: CC(C)c1ccc(C(C)(C)C)cn1 | -22.5 | -21.5 | >99
- CC(C)=C1C=CC(C(N)=O)=CN1: CC(C)c1ccc(C(N)=O)cn1 | -18.6 | -17.8 | >99
- CC(C)=c1ccc(=C(N)O)cn1: CC(C)c1ccc(C(N)=O)cn1 | -36.6 | -35.6 | >99
- CC(C)=C1C=CC(C(=N)O)C=N1: CC(C)c1ccc(C(N)=O)cn1 | -37.4 | -37.0 | >99
- CC(C)c1ccc(C(=N)O)cn1: CC(C)c1ccc(C(N)=O)cn1 | -10.8 | -11.1 | >99
- CC(C)=c1ccc(=CO)cn1: CC(C)c1ccc(C=O)cn1 | -25.2 | -24.4 | >99
- CC(C)=C1C=CC(C=O)=CN1: CC(C)c1ccc(C=O)cn1 | -17.2 | -16.4 | >99
- CC(C)=C1C=CC(C=O)C=N1: CC(C)c1ccc(C=O)cn1 | -29.4 | -28.4 | >99
- CC(C)=c1ccc(=CO)nc1: CC(C)c1ccc(C=O)nc1 | -20.8 | -20.2 | >99
- CC(C)=C1C=CC(C=O)N=C1: CC(C)c1ccc(C=O)nc1 | -29.6 | -28.3 | >99
- CC(C)=C1C=CC(CO)=CN1: CC(C)c1ccc(CO)cn1 | -21.5 | -20.7 | >99